Calculated proton affinities (gas phase, 298.15 K, ±2 kJ/mol):

**C=CC(C#N)NC=CC**

| ion formed | atom | proton affinity (kJ/mol) |
| --- | --- | --- |
| C=CC(C#N)[NH2+]C=CC | N | 869 |
| C=CC(C#[NH+])NC=CC | N | 803 |

**C=CNC(=O)NP(C)C**

| ion formed | atom | proton affinity (kJ/mol) |
| --- | --- | --- |
| C=CNC(=O)N[PH+](C)C | P | 945 |
| C=CNC(=[OH+])NP(C)C | O | 911 |

**N#CC1CC(=O)N(S)C1**

| ion formed | atom | proton affinity (kJ/mol) |
| --- | --- | --- |
| N#CC1CC(=[OH+])N(S)C1 | O | 851 |
| [NH+]#CC1CC(=O)N(S)C1 | N | 772 |

**NC(=O)CC=CCF**

| ion formed | atom | proton affinity (kJ/mol) |
| --- | --- | --- |
| NC(=[OH+])CC=CCF | O | 901 |

**CCOS(C)(=O)=O**

| ion formed | atom | proton affinity (kJ/mol) |
| --- | --- | --- |
| CCOS(C)(=O)=[OH+] | O | 801 |
| CC[OH+]S(C)(=O)=O | O | 741 |

**CC(C)(CO)C(=O)O**

| ion formed | atom | proton affinity (kJ/mol) |
| --- | --- | --- |
| CC(C)(CO)C(O)=[OH+] | O | 857 |

**C=CN(C)CC1CCC1**

| ion formed | atom | proton affinity (kJ/mol) |
| --- | --- | --- |
| C=C[NH+](C)CC1CCC1 | N | 938 |